**Conformers (computed, isolated molecules, atoms numbered as in the SMILES, hydrogens last, machine-learned potential, ±0.4 kJ/mol)**

N#CCCSSCC(N)=O:

| conformer | shape | ΔE (kJ/mol) |
| --- | --- | --- |
| 1 | C2-C3-C4-S5 -55°; C3-C4-S5-S6 -57°; C4-S5-S6-C7 97°; S5-S6-C7-C8 62°; S6-C7-C8-N9 -112°; hydrogen bond N9-H···N1 2.22 Å | 0.00 |
| 2 | C2-C3-C4-S5 68°; C3-C4-S5-S6 -157°; C4-S5-S6-C7 94°; S5-S6-C7-C8 -49°; S6-C7-C8-N9 125° | 2.62 |
| 3 | C2-C3-C4-S5 -80°; C3-C4-S5-S6 72°; C4-S5-S6-C7 85°; S5-S6-C7-C8 -80°; S6-C7-C8-N9 -29° | 2.71 |
| 4 | C2-C3-C4-S5 179°; C3-C4-S5-S6 -68°; C4-S5-S6-C7 -84°; S5-S6-C7-C8 -61°; S6-C7-C8-N9 -35° | 4.62 |
| 5 | C2-C3-C4-S5 175°; C3-C4-S5-S6 48°; C4-S5-S6-C7 83°; S5-S6-C7-C8 -66°; S6-C7-C8-N9 141° | 4.97 |

COC=C=CC1CCC1:

| conformer | shape | ΔE (kJ/mol) |
| --- | --- | --- |
| 1 | C1-O2-C3-C4 1°; C4-C5-C6-C7 -108° | 0.00 |
| 2 | C1-O2-C3-C4 -1°; C4-C5-C6-C7 -107° | 0.09 |
| 3 | C1-O2-C3-C4 0°; C4-C5-C6-C7 -113° | 2.48 |
| 4 | C1-O2-C3-C4 0°; C4-C5-C6-C7 -132° | 5.04 |

CC[C@H]1[C@H](OC)N[C@H](C(=O)NP(C)C)O[C@@]1(Br)C(F)(F)N(C)CBr:

| conformer | shape | ΔE (kJ/mol) |
| --- | --- | --- |
| 1 | C1-C2-C3-C4 93°; C3-C4-O5-C6 167°; N7-C8-C9-O10 -18°; C8-C9-N11-P12 171°; C9-N11-P12-C13 -47°; C2 on C3 equatorial; O5 on C4 equatorial; C9 on C8 equatorial; Br17 on C16 equatorial; C18 on C16 axial | 0.00 |
| 2 | C1-C2-C3-C4 -40°; C3-C4-O5-C6 167°; N7-C8-C9-O10 -7°; C8-C9-N11-P12 175°; C9-N11-P12-C13 -48°; C2 on C3 equatorial; O5 on C4 equatorial; C9 on C8 equatorial; Br17 on C16 equatorial; C18 on C16 axial | 8.56 |
| 3 | C1-C2-C3-C4 93°; C3-C4-O5-C6 165°; N7-C8-C9-O10 -161°; C8-C9-N11-P12 180°; C9-N11-P12-C13 -179°; C2 on C3 equatorial; O5 on C4 equatorial; C9 on C8 equatorial; Br17 on C16 equatorial; C18 on C16 axial | 9.48 |
| 4 | C1-C2-C3-C4 80°; C3-C4-O5-C6 -73°; N7-C8-C9-O10 -147°; C8-C9-N11-P12 171°; C9-N11-P12-C13 -48°; C2 on C3 equatorial; O5 on C4 equatorial; C9 on C8 equatorial; Br17 on C16 equatorial; C18 on C16 axial | 16.65 |
| 5 | C1-C2-C3-C4 167°; C3-C4-O5-C6 167°; N7-C8-C9-O10 9°; C8-C9-N11-P12 -179°; C9-N11-P12-C13 -50°; C2 on C3 equatorial; O5 on C4 equatorial; C9 on C8 equatorial; Br17 on C16 equatorial; C18 on C16 axial | 18.16 |

CC[C@H]1[C@@H](OC)N[C@H](C(=O)NP(C)C)O[C@]1(Br)C(F)(F)N(C)CBr:

| conformer | shape | ΔE (kJ/mol) |
| --- | --- | --- |
| 1 | C1-C2-C3-C4 -44°; C3-C4-O5-C6 -171°; N7-C8-C9-O10 32°; C8-C9-N11-P12 -176°; C9-N11-P12-C13 -52°; C2 on C3 equatorial; O5 on C4 axial; C9 on C8 equatorial; Br17 on C16 axial; C18 on C16 equatorial | 0.00 |
| 2 | C1-C2-C3-C4 55°; C3-C4-O5-C6 -165°; N7-C8-C9-O10 -137°; C8-C9-N11-P12 -178°; C9-N11-P12-C13 -178°; C2 on C3 equatorial; O5 on C4 axial; C9 on C8 equatorial; Br17 on C16 axial; C18 on C16 equatorial | 2.40 |
| 3 | C1-C2-C3-C4 141°; C3-C4-O5-C6 -175°; N7-C8-C9-O10 1°; C8-C9-N11-P12 -177°; C9-N11-P12-C13 -84°; hydrogen bond N7-H···O10 2.11 Å | 5.97 |
| 4 | C1-C2-C3-C4 124°; C3-C4-O5-C6 -168°; N7-C8-C9-O10 -8°; C8-C9-N11-P12 175°; C9-N11-P12-C13 -178°; C2 on C3 equatorial; O5 on C4 axial; C9 on C8 equatorial; Br17 on C16 axial; C18 on C16 equatorial | 9.54 |
| 5 | C1-C2-C3-C4 85°; C3-C4-O5-C6 -166°; N7-C8-C9-O10 38°; C8-C9-N11-P12 176°; C9-N11-P12-C13 -180° | 26.10 |

CC(C)(Cl)C[N+](=O)[O-]:

| conformer | shape | ΔE (kJ/mol) |
| --- | --- | --- |
| 1 | C1-C2-C5-N6 -63°; C2-C5-N6-O7 -88° | 0.00 |
| 2 | C1-C2-C5-N6 -54°; C2-C5-N6-O7 -99° | 5.72 |

O/C(=C/[C@H]1CO1)C[C@H]1CO1:

| conformer | shape | ΔE (kJ/mol) |
| --- | --- | --- |
| 1 | H11-O1-C2-C3 -159°; C2-C3-C4-C5 -112°; O1-C2-C7-C8 -58°; C2-C7-C8-C9 -23°; hydrogen bond O1-H···O10 1.89 Å | 0.00 |
| 2 | H11-O1-C2-C3 166°; C2-C3-C4-C5 -95°; O1-C2-C7-C8 59°; C2-C7-C8-C9 -136°; hydrogen bond O1-H···O10 1.98 Å | 3.36 |
| 3 | H11-O1-C2-C3 -158°; C2-C3-C4-C5 58°; O1-C2-C7-C8 -58°; C2-C7-C8-C9 -22°; hydrogen bond O1-H···O10 1.90 Å | 6.10 |
| 4 | H11-O1-C2-C3 -1°; C2-C3-C4-C5 -126°; O1-C2-C7-C8 -78°; C2-C7-C8-C9 90° | 12.02 |
| 5 | H11-O1-C2-C3 -1°; C2-C3-C4-C5 65°; O1-C2-C7-C8 -78°; C2-C7-C8-C9 -146° | 12.33 |